# Reaction enthalpies from bond strengths, calculated (isolated molecules, 298.15 K, bond dissociation enthalpies in kJ/mol, ±2 kJ/mol)

Cc1ccc(F)cc1 + hydrogen chloride, Cl -> Cc1ccc(Cl)cc1 + hydrogen fluoride, F
Broken: C-F in Cc1ccc(F)cc1 529.7, Cl-H in hydrogen chloride, Cl 431.1
Formed: C-Cl in Cc1ccc(Cl)cc1 406.8, F-H in hydrogen fluoride, F 570.3
ΔH = 960.8 - 977.1 = -16.3 kJ/mol